Conformers of O=C[C@H]1CC[C@@H](CC(=O)O)CC1 (computed, gas phase, atoms numbered as in the SMILES, hydrogens last, machine-learned potential, ±0.1 kcal/mol):

conformer,shape,energy above the lowest (kcal/mol)
1,O1-C2-C3-C4 6°; C5-C6-C7-C8 -168°; C6-C7-C8-O9 14°; C7-C8-O10-H22 -178°; C2 on C3 axial; C7 on C6 equatorial,0.00
2,O1-C2-C3-C4 -132°; C5-C6-C7-C8 -168°; C6-C7-C8-O9 18°; C7-C8-O10-H22 -178°; C2 on C3 axial; C7 on C6 equatorial,0.22
3,O1-C2-C3-C4 10°; C5-C6-C7-C8 59°; C6-C7-C8-O9 77°; C7-C8-O10-H22 178°; C2 on C3 axial; C7 on C6 equatorial,1.55
4,O1-C2-C3-C4 119°; C5-C6-C7-C8 63°; C6-C7-C8-O9 1°; C7-C8-O10-H22 -180°; C2 on C3 axial; C7 on C6 equatorial,3.40